One bond to hydrogen stretched or pressed: calculated positions (Å) and forces (eV/Å, ±0.009); atoms in the order of the SMILES, hydrogens last

molecule                          bond     relaxed length (Å)  length (Å)  force on H, away from its neighbour (eV/Å)  energy above the relaxed shape (eV)
C=CCC(=C)[C@H]1CO1                C2–H11   1.085               1.194       -2.725                                      0.165
CC#C[C@@H]1C=C[C@@H](C#N)C=C1     C4–H15   1.097               1.316       -3.660                                      0.498
COCCC(=O)O[C@H](C)CCl             C10–H23  1.086               1.194       -2.648                                      0.158
CC(=O)Oc1ccc(CCO)o1               O11–H22  0.961               0.884       5.149                                       0.181
O=C(O)[C@H](O)[C@H](O)COC(F)(F)F  O5–H16   0.968               1.161       -4.777                                      0.578
C[C@H](CO)[Si](C)(C)C             C8–H24   1.090               1.199       -2.607                                      0.156

**C=CCC(=C)[C@H]1CO1**

{"atoms": ["C", "C", "C", "C", "C", "C", "C", "O", "H", "H", "H", "H", "H", "H", "H", "H", "H", "H"],
 "positions": [[-1.365, -1.603, -1.597], [-0.355, -1.537, -0.731], [0.845, -0.647, -0.893], [0.938, 0.376, 0.21], [1.941, 0.423, 1.086], [-0.189, 1.341, 0.269], [-1.179, 1.299, 1.35], [-0.169, 2.31, 1.311], [-1.368, -1.008, -2.501], [-2.21, -2.254, -1.428], [-0.385, -2.203, 0.26], [0.782, -0.142, -1.859], [1.756, -1.247, -0.892], [2.75, -0.292, 1.043], [1.964, 1.183, 1.853], [-0.523, 1.729, -0.69], [-2.187, 1.65, 1.17], [-1.05, 0.562, 2.132]],
 "forces": [[-0.032, -0.086, 0.105], [-0.048, -1.374, 2.052], [0.001, -0.063, 0.128], [-0.016, -0.008, -0.028], [0.007, 0.013, 0.016], [0.01, -0.014, -0.002], [-0.018, 0.004, -0.009], [-0.003, 0.022, 0.012], [0.03, 0.005, 0.015], [-0.002, -0.001, -0.01], [0.069, 1.526, -2.257], [-0.021, -0.009, -0.017], [0.003, 0.005, -0.003], [0.002, -0.005, -0.006], [-0.001, -0.007, -0.003], [0.002, -0.001, 0.002], [0.015, -0.004, 0.007], [0.0, -0.004, 0.0]]}

**CC#C[C@@H]1C=C[C@@H](C#N)C=C1**

{"atoms": ["C", "C", "C", "C", "C", "C", "C", "C", "N", "C", "C", "H", "H", "H", "H", "H", "H", "H", "H", "H"],
 "positions": [[-3.725, 0.296, -1.68], [-2.405, -0.135, -1.231], [-1.313, -0.486, -0.857], [0.023, -0.887, -0.392], [0.069, -0.936, 1.11], [0.93, -0.246, 1.851], [1.956, 0.688, 1.267], [3.301, 0.341, 1.759], [4.358, 0.074, 2.145], [1.942, 0.713, -0.237], [1.078, 0.018, -0.969], [-4.197, -0.472, -2.289], [-4.371, 0.501, -0.829], [-3.65, 1.204, -2.275], [0.242, -2.103, -0.845], [-0.66, -1.575, 1.592], [0.913, -0.332, 2.929], [1.76, 1.7, 1.637], [2.679, 1.342, -0.718], [1.105, 0.094, -2.047]],
 "forces": [[0.016, 0.018, 0.022], [-0.017, 0.015, -0.004], [0.222, -0.244, -0.007], [0.463, -2.752, -1.047], [-0.037, -0.219, -0.166], [0.056, 0.043, -0.019], [0.025, -0.022, 0.021], [-0.019, 0.01, -0.006], [0.007, -0.007, 0.003], [0.004, -0.001, 0.049], [-0.08, -0.257, -0.064], [-0.004, -0.021, -0.011], [-0.01, -0.002, 0.006], [0.001, 0.008, -0.01], [-0.609, 3.382, 1.261], [0.006, 0.019, -0.013], [-0.015, 0.007, -0.002], [-0.001, 0.0, 0.0], [-0.001, 0.015, -0.006], [-0.009, 0.007, -0.007]]}

**COCCC(=O)O[C@H](C)CCl**

{"atoms": ["C", "O", "C", "C", "C", "O", "O", "C", "C", "C", "Cl", "H", "H", "H", "H", "H", "H", "H", "H", "H", "H", "H", "H", "H"],
 "positions": [[-3.374, -1.111, 0.572], [-1.976, -1.055, 0.732], [-1.338, -2.161, 0.134], [0.153, -1.938, 0.252], [0.546, -0.713, -0.533], [0.221, -0.505, -1.673], [1.311, 0.12, 0.196], [1.716, 1.342, -0.459], [2.953, 1.82, 0.261], [0.544, 2.301, -0.359], [0.887, 3.801, -1.26], [-3.649, -1.108, -0.487], [-3.788, -2.01, 1.04], [-3.791, -0.233, 1.055], [-1.629, -3.088, 0.638], [-1.62, -2.234, -0.922], [0.442, -1.823, 1.293], [0.686, -2.79, -0.171], [1.915, 1.128, -1.507], [3.292, 2.761, -0.169], [3.749, 1.086, 0.17], [2.738, 1.974, 1.318], [0.339, 2.601, 0.778], [-0.345, 1.861, -0.797]],
 "forces": [[-0.022, -0.023, -0.016], [0.018, 0.003, 0.006], [-0.009, -0.003, -0.038], [-0.002, -0.01, 0.004], [0.004, -0.023, 0.037], [-0.007, 0.011, -0.024], [0.009, 0.013, -0.029], [-0.024, 0.035, 0.152], [0.018, 0.03, -0.014], [-0.359, 0.686, 2.299], [-0.012, -0.043, 0.043], [0.005, 0.004, 0.017], [0.006, 0.012, -0.005], [-0.006, 0.005, 0.001], [0.005, 0.002, 0.002], [0.006, 0.001, 0.023], [0.006, 0.001, 0.0], [-0.009, 0.012, 0.003], [-0.013, 0.008, -0.017], [-0.007, -0.02, 0.007], [0.006, -0.01, -0.005], [-0.009, -0.004, -0.01], [0.438, -0.71, -2.514], [-0.04, 0.023, 0.078]]}

**CC(=O)Oc1ccc(CCO)o1**

{"atoms": ["C", "C", "O", "O", "C", "C", "C", "C", "C", "C", "O", "O", "H", "H", "H", "H", "H", "H", "H", "H", "H", "H"],
 "positions": [[0.062, 4.301, 0.399], [0.234, 3.099, -0.475], [0.374, 3.092, -1.662], [0.208, 1.968, 0.294], [0.354, 0.755, -0.295], [0.512, 0.277, -1.552], [0.603, -1.149, -1.383], [0.5, -1.409, -0.058], [0.448, -2.65, 0.752], [-0.978, -2.983, 1.183], [-1.818, -3.24, 0.075], [0.338, -0.227, 0.628], [-0.886, 4.236, 0.928], [0.089, 5.192, -0.216], [0.855, 4.33, 1.142], [0.561, 0.851, -2.455], [0.741, -1.884, -2.157], [0.839, -3.471, 0.152], [1.078, -2.542, 1.637], [-1.375, -2.168, 1.795], [-0.981, -3.891, 1.783], [-1.762, -2.546, -0.47]],
 "forces": [[-0.009, 0.002, 0.012], [-0.003, -0.014, 0.021], [0.001, 0.001, -0.023], [0.008, 0.004, -0.004], [-0.002, -0.01, -0.004], [-0.001, 0.014, 0.006], [0.015, -0.022, -0.032], [0.01, 0.019, -0.017], [-0.01, -0.025, -0.003], [-0.013, -0.099, 0.064], [-0.225, -3.929, 3.194], [-0.008, 0.008, 0.012], [0.005, -0.002, -0.004], [-0.002, 0.01, -0.003], [0.003, -0.001, 0.001], [0.002, -0.005, 0.002], [-0.007, 0.007, 0.01], [0.0, 0.016, 0.005], [-0.006, -0.004, -0.002], [-0.012, -0.003, -0.012], [0.005, 0.026, 0.002], [0.249, 4.006, -3.226]]}

**O=C(O)[C@H](O)[C@H](O)COC(F)(F)F**

{"atoms": ["O", "C", "O", "C", "O", "C", "O", "C", "O", "C", "F", "F", "F", "H", "H", "H", "H", "H", "H", "H"],
 "positions": [[3.158, 1.907, 0.123], [2.584, 0.855, 0.223], [3.177, -0.242, 0.684], [1.125, 0.728, -0.211], [0.604, 2.003, -0.45], [0.271, 0.024, 0.847], [0.731, -1.31, 1.039], [-1.194, 0.032, 0.48], [-1.303, -0.822, -0.675], [-2.552, -1.02, -1.126], [-3.149, 0.119, -1.475], [-3.332, -1.604, -0.211], [-2.487, -1.807, -2.183], [2.5, -0.932, 0.808], [1.105, 0.121, -1.125], [1.516, 2.721, -0.423], [0.384, 0.542, 1.8], [0.322, -1.854, 0.357], [-1.519, 1.04, 0.232], [-1.789, -0.385, 1.291]],
 "forces": [[0.036, 0.139, -0.022], [-0.048, -0.238, 0.031], [0.033, 0.142, -0.018], [0.075, 0.374, -0.048], [3.364, 2.925, 0.046], [-0.015, 0.039, 0.039], [0.033, -0.009, 0.039], [0.005, 0.028, 0.025], [-0.003, -0.02, -0.026], [-0.012, -0.004, 0.007], [0.002, -0.009, -0.001], [0.009, 0.006, -0.015], [0.001, 0.011, 0.009], [-0.036, -0.014, -0.014], [0.029, -0.017, -0.011], [-3.476, -3.309, 0.002], [-0.003, -0.013, -0.013], [-0.012, -0.021, -0.029], [0.014, -0.011, 0.006], [0.003, 0.003, -0.007]]}

**C[C@H](CO)[Si](C)(C)C**

{"atoms": ["C", "C", "C", "O", "Si", "C", "C", "C", "H", "H", "H", "H", "H", "H", "H", "H", "H", "H", "H", "H", "H", "H", "H", "H"],
 "positions": [[0.21, -2.157, -0.137], [-0.652, -0.945, 0.229], [-1.838, -0.808, -0.719], [-1.463, -0.376, -2.024], [0.361, 0.649, 0.363], [-0.8, 2.112, 0.407], [1.339, 0.572, 1.957], [1.55, 0.825, -1.067], [0.645, -2.051, -1.133], [-0.377, -3.078, -0.126], [1.042, -2.285, 0.555], [-1.074, -1.118, 1.228], [-2.386, -1.755, -0.782], [-2.53, -0.05, -0.355], [-0.94, -1.071, -2.427], [-0.248, 3.042, 0.55], [-1.355, 2.192, -0.528], [-1.52, 2.028, 1.222], [0.682, 0.461, 2.822], [2.035, -0.269, 1.958], [1.923, 1.482, 2.098], [2.191, 1.698, -0.925], [1.007, 0.95, -2.004], [2.264, -0.133, -1.17]],
 "forces": [[-0.006, -0.009, 0.001], [-0.021, -0.005, -0.015], [0.024, -0.009, 0.024], [0.009, -0.01, -0.01], [0.026, -0.094, 0.023], [0.03, 0.03, -0.01], [-0.023, -0.013, 0.008], [1.376, -1.86, -0.186], [0.002, 0.001, -0.003], [-0.001, 0.009, 0.007], [-0.002, -0.002, 0.002], [0.008, 0.003, -0.007], [0.001, 0.003, -0.001], [-0.009, 0.002, -0.002], [-0.009, 0.014, 0.005], [-0.004, -0.008, 0.0], [-0.008, 0.004, -0.013], [-0.006, -0.01, 0.01], [0.004, 0.008, -0.011], [0.001, -0.004, -0.003], [0.017, 0.016, 0.004], [0.063, -0.077, -0.016], [0.065, -0.084, -0.02], [-1.536, 2.095, 0.215]]}